Bond lengths and angles (calculated, gas phase, atoms numbered as in the SMILES, hydrogens last):

C[S@@](=O)[C@H](Cl)COC(F)(F)F:

bond: length (Å)
C1-S2: 1.791
S2=O3: 1.477
S2-C4: 1.834
C4-Cl5: 1.771
C4-C6: 1.520
C6-O7: 1.433
O7-C8: 1.340
C8-F9: 1.316
C8-F10: 1.343
C8-F11: 1.335

angle: value (degrees)
C1-S2-O3: 107.5
C1-S2-C4: 97.3
O3-S2-C4: 106.6
S2-C4-Cl5: 113.0
S2-C4-C6: 107.8
Cl5-C4-C6: 107.2
C4-C6-O7: 110.0
C6-O7-C8: 115.4
O7-C8-F9: 108.4
O7-C8-F10: 112.4
O7-C8-F11: 112.5
F9-C8-F10: 108.4
F9-C8-F11: 108.6
F10-C8-F11: 106.3

O=CCC(=O)SCc1ccncc1:

bond: length (Å)
O1=C2: 1.204
C2-C3: 1.514
C3-C4: 1.509
C4=O5: 1.205
C4-S6: 1.769
S6-C7: 1.808
C7-C8: 1.502
C8:C9: 1.393
C9:C10: 1.388
C10:N11: 1.338
N11:C12: 1.333
C12:C13: 1.391
C13:C8: 1.390

angle: value (degrees)
O1-C2-C3: 124.2
C2-C3-C4: 110.6
C3-C4-O5: 122.6
C3-C4-S6: 112.7
O5-C4-S6: 124.6
C4-S6-C7: 99.6
S6-C7-C8: 113.0
C7-C8-C9: 121.6
C7-C8-C13: 120.7
C9-C8-C13: 117.6
C8-C9-C10: 118.8
C9-C10-N11: 124.1
C10-N11-C12: 116.6
N11-C12-C13: 123.8

CC/N=C\C=C\N(C)C:

bond: length (Å)
C1-C2: 1.516
C2-N3: 1.458
N3=C4: 1.280
C4-C5: 1.451
C5=C6: 1.354
C6-N7: 1.364
N7-C8: 1.444
N7-C9: 1.448

angle: value (degrees)
C1-C2-N3: 110.0
C2-N3-C4: 117.6
N3-C4-C5: 128.5
C4-C5-C6: 119.1
C5-C6-N7: 127.3
C6-N7-C8: 118.2
C6-N7-C9: 117.9
C8-N7-C9: 115.9

C[Si](C)(C)[C@@H]1C[N@]1CCl:

bond: length (Å)
C1-Si2: 1.870
Si2-C3: 1.864
Si2-C4: 1.869
Si2-C5: 1.881
C5-C6: 1.492
C6-N7: 1.461
N7-C8: 1.438
C8-Cl9: 1.784
N7-C5: 1.478

angle: value (degrees)
C1-Si2-C3: 109.9
C1-Si2-C4: 108.8
C1-Si2-C5: 114.8
C3-Si2-C4: 109.5
C3-Si2-C5: 109.3
C4-Si2-C5: 104.3
Si2-C5-C6: 124.7
Si2-C5-N7: 130.9
C6-C5-N7: 58.9
C5-C6-N7: 60.0
C6-N7-C8: 112.9
C6-N7-C5: 61.0
C8-N7-C5: 117.0
N7-C8-Cl9: 110.4

O=S(=O)(N[C@@H]1CN[C@H]2CCCN[C@@H]21)c1ccccc1:

bond: length (Å)
O1=S2: 1.426
S2=O3: 1.427
S2-N4: 1.626
N4-C5: 1.466
C5-C6: 1.537
C6-N7: 1.485
N7-C8: 1.459
C8-C9: 1.513
C9-C10: 1.532
C10-C11: 1.525
C11-N12: 1.471
N12-C13: 1.450
S2-C14: 1.768
C14:C15: 1.394
C15:C16: 1.388
C16:C17: 1.393
C17:C18: 1.390
C18:C19: 1.392
C13-C5: 1.523
C19:C14: 1.390
C13-C8: 1.519

angle: value (degrees)
O1-S2-O3: 122.2
O1-S2-N4: 106.3
O1-S2-C14: 107.7
O3-S2-N4: 107.0
O3-S2-C14: 107.1
N4-S2-C14: 105.5
S2-N4-C5: 118.9
N4-C5-C6: 112.3
N4-C5-C13: 107.7
C6-C5-C13: 101.4
C5-C6-N7: 106.0
C6-N7-C8: 107.3
N7-C8-C9: 117.3
N7-C8-C13: 101.3

O=S(=O)(N[C@@H]1CN[C@H]2CCCN[C@H]21)c1ccccc1:

bond: length (Å)
O1=S2: 1.425
S2=O3: 1.426
S2-N4: 1.635
N4-C5: 1.457
C5-C6: 1.543
C6-N7: 1.461
N7-C8: 1.462
C8-C9: 1.520
C9-C10: 1.524
C10-C11: 1.524
C11-N12: 1.461
N12-C13: 1.460
S2-C14: 1.764
C14:C15: 1.393
C15:C16: 1.389
C16:C17: 1.393
C17:C18: 1.391
C18:C19: 1.391
C13-C5: 1.546
C19:C14: 1.390
C13-C8: 1.534

angle: value (degrees)
O1-S2-O3: 122.4
O1-S2-N4: 106.6
O1-S2-C14: 107.5
O3-S2-N4: 105.2
O3-S2-C14: 107.6
N4-S2-C14: 106.6
S2-N4-C5: 121.1
N4-C5-C6: 109.7
N4-C5-C13: 116.3
C6-C5-C13: 104.2
C5-C6-N7: 103.6
C6-N7-C8: 103.8
N7-C8-C9: 114.2
N7-C8-C13: 100.2